Bonds broken and formed, computed (gas phase, 298.15 K, bond dissociation enthalpies in kJ/mol, machine-learned potential, ±3 kJ/mol)

FC(F)C1CCC1Cc1ccccc1Br + Br → Brc1ccccc1Br + CC1CCC1C(F)F: ΔH 43.8 kJ/mol
  broken: C-C in FC(F)C1CCC1Cc1ccccc1Br 441.2, Br-H in Br 364.7
  formed: C-Br in Brc1ccccc1Br 339.5, C-H in CC1CCC1C(F)F 422.6